## Geometry and vibrations, calculated (isolated molecules, Å, at the energy minimum)

### FC=C=CCC1CC1, C7H9F

Vibrational wavenumbers, cm⁻¹: 42, 68, 116, 169, 210, 308, 359, 461, 510, 616, 760, 784, 816, 838, 866, 913, 926, 986, 1028, 1050, 1077, 1086, 1138, 1155, 1190, 1204, 1226, 1265, 1300, 1343, 1418, 1459, 1473, 1485, 1519, 2038, 3027, 3092, 3135, 3141, 3148, 3163, 3224, 3229, 3242
Zero-point energy: 3.819 eV
Entropy at 298.15 K (vibrations below 60 cm^-1 counted as 60): 382.9 J/(mol K)
Rotational constants (GHz): 9.262, 0.666, 0.655

17
C7H9F
F 3.7777 2.5150 0.8685
C 2.9023 1.6412 1.4128
C 1.7388 1.4047 0.8745
C 0.5650 1.1331 0.3638
C 0.2993 0.0301 -0.6229
C -0.7096 -0.9546 -0.0878
C -2.1713 -0.6249 -0.1880
C -1.5807 -1.7134 -1.0443
H 3.2748 1.1869 2.3172
H -0.2914 1.7232 0.6766
H 1.2347 -0.4694 -0.8744
H -0.0958 0.4688 -1.5438
H -0.3990 -1.4841 0.8031
H -2.4370 0.3021 -0.6758
H -2.8220 -0.9137 0.6226
H -1.4560 -1.5096 -2.0976
H -1.8297 -2.7353 -0.8046

### CC(C)OB(O)[C@@H]1C[C@@H]2C[C@]2([N+](=O)[O-])N1, C8H15BN2O4

Vibrational wavenumbers, cm⁻¹: 28, 44, 64, 74, 86, 122, 158, 198, 227, 232, 267, 279, 308, 362, 381, 408, 436, 480, 499, 512, 543, 622, 681, 725, 757, 764, 773, 798, 836, 857, 913, 926, 937, 939, 950, 958, 971, 1002, 1013, 1054, 1068, 1086, 1090, 1106, 1154, 1178, 1181, 1210, 1212, 1238, 1263, 1318, 1349, 1363, 1380, 1387, 1398, 1405, 1414, 1423, 1447, 1468, 1490, 1492, 1494, 1503, 1510, 1517, 1599, 3039, 3044, 3049, 3060, 3060, 3111, 3119, 3126, 3128, 3132, 3151, 3199, 3253, 3519, 3710
Zero-point energy: 6.734 eV
Entropy at 298.15 K (vibrations below 60 cm^-1 counted as 60): 510.5 J/(mol K)
Rotational constants (GHz): 1.545, 0.290, 0.286

30
C8H15BN2O4
C 1.9671 2.7097 2.2439
C 0.9206 2.4083 1.1952
C 1.3301 2.8782 -0.1853
O 0.7419 0.9817 1.1729
B -0.4382 0.4438 0.7891
O -1.4902 1.2154 0.4058
C -0.6034 -1.1370 0.8021
C 0.5821 -1.9298 0.1971
C 0.1541 -2.2044 -1.2251
C -0.4266 -1.0690 -2.0294
C -1.3358 -1.9529 -1.2463
N -2.2088 -2.8877 -1.9585
O -1.9073 -3.1840 -3.1037
O -3.1617 -3.3403 -1.3398
N -1.8264 -1.5041 0.0247
H 2.1423 3.7831 2.3034
H 2.9046 2.2174 1.9878
H 1.6454 2.3546 3.2207
H -0.0292 2.8697 1.4701
H 1.4979 3.9548 -0.1840
H 0.5516 2.6543 -0.9128
H 2.2528 2.3833 -0.4880
H -2.2063 0.6160 0.1514
H -0.7640 -1.4310 1.8418
H 0.7260 -2.8811 0.7106
H 1.5080 -1.3607 0.2648
H 0.5557 -3.0444 -1.7720
H -0.4482 -1.2107 -3.0982
H -0.3186 -0.0496 -1.6871
H -2.3153 -2.2839 0.4488

### Clc1ccc2ccccc2c1/N=C\n1cnnn1, C12H8ClN5

Vibrational wavenumbers, cm⁻¹: 18, 40, 61, 82, 126, 141, 204, 220, 254, 265, 318, 360, 420, 425, 488, 506, 520, 545, 597, 604, 646, 666, 681, 719, 721, 756, 786, 822, 847, 873, 874, 885, 894, 955, 965, 969, 981, 1003, 1017, 1042, 1067, 1100, 1154, 1158, 1166, 1178, 1206, 1224, 1234, 1287, 1340, 1354, 1379, 1412, 1424, 1459, 1461, 1489, 1500, 1544, 1618, 1628, 1667, 1743, 3181, 3190, 3192, 3198, 3204, 3212, 3214, 3302
Zero-point energy: 5.070 eV
Entropy at 298.15 K (vibrations below 60 cm^-1 counted as 60): 494.1 J/(mol K)
Rotational constants (GHz): 0.581, 0.319, 0.257

26
C12H8ClN5
Cl -2.1295 -0.4640 2.7697
C -1.4211 0.3812 1.4406
C -2.2479 1.2060 0.6488
C -1.7258 1.8544 -0.4366
C -0.3541 1.7201 -0.7673
C 0.2087 2.3806 -1.8858
C 1.5392 2.2410 -2.1863
C 2.3686 1.4356 -1.3774
C 1.8531 0.7779 -0.2896
C 0.4805 0.9035 0.0369
C -0.0875 0.2117 1.1471
N 0.7522 -0.5693 1.9615
C 0.7795 -1.8273 1.8872
N 0.0641 -2.6670 1.0077
C -0.7869 -2.4765 -0.0305
N -1.1333 -3.6371 -0.5154
N -0.4777 -4.5693 0.2452
N 0.2351 -4.0111 1.1458
H -3.2906 1.3002 0.9128
H -2.3577 2.4793 -1.0524
H -0.4322 2.9990 -2.4999
H 1.9578 2.7504 -3.0422
H 3.4182 1.3399 -1.6154
H 2.4889 0.1692 0.3367
H 1.4118 -2.4113 2.5435
H -1.1135 -1.5171 -0.3849

### CC(C)(C)CC(=O)O/N=C\B(O)O, C7H14BNO4

Vibrational wavenumbers, cm⁻¹: 24, 39, 54, 76, 122, 130, 178, 213, 237, 275, 281, 293, 307, 336, 345, 390, 401, 434, 441, 500, 551, 591, 643, 686, 703, 705, 781, 812, 896, 926, 929, 937, 954, 957, 966, 969, 1033, 1058, 1070, 1076, 1143, 1230, 1251, 1275, 1301, 1325, 1362, 1378, 1405, 1410, 1436, 1476, 1478, 1487, 1492, 1492, 1513, 1515, 1523, 1662, 1826, 3026, 3029, 3034, 3075, 3102, 3103, 3105, 3109, 3117, 3125, 3152, 3153, 3799, 3854
Zero-point energy: 6.018 eV
Entropy at 298.15 K (vibrations below 60 cm^-1 counted as 60): 501.7 J/(mol K)
Rotational constants (GHz): 1.646, 0.377, 0.340

27
C7H14BNO4
C -0.9292 -0.3196 -1.4230
C -0.6248 1.1693 -1.2716
C 0.3379 1.6118 -2.3703
C -1.9226 1.9651 -1.3872
C -0.0325 1.4725 0.1250
C 1.2143 0.6872 0.4094
O 2.3086 0.9575 0.0059
O 1.1340 -0.4623 1.1729
N -0.1469 -0.7817 1.6914
C -0.0968 -1.8722 2.3598
B 1.1296 -2.8348 2.6485
O 2.3915 -2.6282 2.2181
O 0.8199 -3.9290 3.3893
H -1.3953 -0.5039 -2.3914
H -1.6072 -0.6649 -0.6431
H -0.0195 -0.9208 -1.3739
H 1.2873 1.0824 -2.3113
H -0.1046 1.4161 -3.3478
H 0.5455 2.6800 -2.2985
H -2.6432 1.6509 -0.6310
H -1.7376 3.0327 -1.2613
H -2.3724 1.8140 -2.3689
H -0.7831 1.2861 0.8864
H 0.2645 2.5206 0.1562
H -1.0702 -2.1268 2.7665
H 2.4655 -1.8173 1.7047
H 1.5869 -4.4849 3.5452

### Fc1nccc(/C=C/[C@@H]2ON[C@@H]3CC[C@@H]23)n1, C11H12FN3O

Vibrational wavenumbers, cm⁻¹: 27, 44, 54, 98, 128, 204, 209, 233, 263, 292, 324, 343, 448, 470, 493, 513, 545, 594, 613, 667, 680, 700, 765, 787, 801, 810, 829, 853, 860, 898, 929, 956, 998, 1007, 1008, 1039, 1054, 1058, 1099, 1121, 1126, 1153, 1170, 1196, 1207, 1221, 1232, 1243, 1245, 1258, 1278, 1287, 1316, 1329, 1343, 1360, 1389, 1439, 1442, 1446, 1491, 1492, 1507, 1598, 1633, 1706, 3018, 3043, 3053, 3080, 3086, 3148, 3159, 3167, 3177, 3188, 3218, 3422
Zero-point energy: 6.055 eV
Entropy at 298.15 K (vibrations below 60 cm^-1 counted as 60): 481.0 J/(mol K)
Rotational constants (GHz): 1.359, 0.198, 0.193

28
C11H12FN3O
F -3.3530 -3.5314 1.8290
C -2.0512 -3.4143 2.0322
N -1.5025 -4.4077 2.7055
C -0.1885 -4.2698 2.8999
C 0.5244 -3.1782 2.4333
C -0.1847 -2.2018 1.7354
C 0.4852 -1.0139 1.2064
C -0.1536 -0.0466 0.5399
C 0.5296 1.1414 -0.0234
O -0.0489 2.3355 0.6539
N -0.3391 3.4328 -0.3006
C 0.4403 2.9636 -1.4254
C 0.3236 2.9582 -2.9663
C 0.9042 1.5038 -2.8569
C 0.2349 1.4731 -1.4587
N -1.5064 -2.3313 1.5320
H 0.2979 -5.0654 3.4477
H 1.5861 -3.0853 2.6033
H 1.5520 -0.9426 1.3824
H -1.2245 -0.1204 0.3907
H 1.6009 1.1247 0.1894
H -1.3243 3.2883 -0.5171
H 1.4875 3.1657 -1.1869
H 0.8857 3.7047 -3.5191
H -0.7097 2.9308 -3.3078
H 0.5756 0.7692 -3.5848
H 1.9907 1.5207 -2.8031
H -0.8321 1.2962 -1.6307

### Fc1nccc(/C=C/[C@@H]2ON[C@H]3CC[C@@H]32)n1, C11H12FN3O

Vibrational wavenumbers, cm⁻¹: 27, 44, 67, 97, 127, 203, 206, 227, 263, 281, 358, 394, 427, 466, 504, 534, 563, 594, 644, 664, 693, 742, 763, 796, 802, 822, 835, 855, 861, 903, 922, 942, 1005, 1008, 1008, 1012, 1047, 1052, 1067, 1105, 1122, 1136, 1173, 1184, 1197, 1206, 1227, 1241, 1246, 1254, 1282, 1312, 1319, 1329, 1356, 1357, 1364, 1417, 1445, 1450, 1491, 1492, 1508, 1597, 1634, 1707, 3030, 3057, 3064, 3080, 3086, 3148, 3159, 3165, 3188, 3189, 3220, 3422
Zero-point energy: 6.062 eV
Entropy at 298.15 K (vibrations below 60 cm^-1 counted as 60): 477.9 J/(mol K)
Rotational constants (GHz): 1.175, 0.244, 0.224

28
C11H12FN3O
F 3.2035 0.3451 3.8853
C 2.0314 0.8726 3.5705
N 1.3960 1.4512 4.5714
C 0.2131 1.9712 4.2331
C -0.2919 1.9031 2.9458
C 0.4906 1.2656 1.9839
C 0.0391 1.1588 0.5964
C 0.8032 0.6576 -0.3774
C 0.3714 0.5292 -1.7987
O -0.9416 1.1598 -2.0220
N -2.0193 0.1565 -2.2435
C -1.3301 -1.0256 -1.7698
C -1.2461 -2.5242 -2.1378
C 0.2824 -2.3610 -1.8190
C 0.0875 -0.8839 -2.2507
N 1.6815 0.7368 2.3138
H -0.3385 2.4562 5.0272
H -1.2497 2.3307 2.6921
H -0.9509 1.5286 0.3631
H 1.8048 0.3142 -0.1422
H 1.0683 1.0572 -2.4514
H -2.0652 0.1090 -3.2606
H -1.3330 -0.9725 -0.6791
H -1.3980 -2.7074 -3.2001
H -1.8302 -3.2216 -1.5451
H 0.9873 -2.9580 -2.3883
H 0.4723 -2.4656 -0.7528
H 0.0621 -0.8836 -3.3440